## Conformers (computed, gas phase, atoms numbered as in the SMILES, hydrogens last, from a machine-learned potential, ±0.4 kJ/mol)

### OCNC(=S)NC(F)F

conformer: shape | energy above the lowest (kJ/mol)
- 1: H10-O1-C2-N3 71°; O1-C2-N3-C4 -71°; C2-N3-C4-S5 -3°; N3-C4-N6-C7 177°; C4-N6-C7-F8 -93° | 0.0
- 2: H10-O1-C2-N3 -70°; O1-C2-N3-C4 72°; C2-N3-C4-S5 0°; N3-C4-N6-C7 -21°; C4-N6-C7-F8 65° | 0.1
- 3: H10-O1-C2-N3 -60°; O1-C2-N3-C4 -71°; C2-N3-C4-S5 -161°; N3-C4-N6-C7 178°; C4-N6-C7-F8 150°; hydrogen bond N6-H···O1 2.09 Å | 3.9
- 4: H10-O1-C2-N3 176°; O1-C2-N3-C4 -73°; C2-N3-C4-S5 -164°; N3-C4-N6-C7 179°; C4-N6-C7-F8 -95°; hydrogen bond N6-H···O1 2.10 Å | 12.9

### OCNC(=S)NC1CCC1

- 1: H11-O1-C2-N3 69°; O1-C2-N3-C4 -68°; C2-N3-C4-S5 -5°; N3-C4-N6-C7 5°; C4-N6-C7-C8 -79° | 0.0
- 2: H11-O1-C2-N3 69°; O1-C2-N3-C4 -68°; C2-N3-C4-S5 -6°; N3-C4-N6-C7 3°; C4-N6-C7-C8 70° | 1.6
- 3: H11-O1-C2-N3 70°; O1-C2-N3-C4 -68°; C2-N3-C4-S5 -7°; N3-C4-N6-C7 179°; C4-N6-C7-C8 -179° | 3.3
- 4: H11-O1-C2-N3 -56°; O1-C2-N3-C4 -74°; C2-N3-C4-S5 -158°; N3-C4-N6-C7 179°; C4-N6-C7-C8 -176°; hydrogen bond N6-H···O1 2.13 Å | 7.7
- 5: H11-O1-C2-N3 -56°; O1-C2-N3-C4 -74°; C2-N3-C4-S5 -157°; N3-C4-N6-C7 178°; C4-N6-C7-C8 -79°; hydrogen bond N6-H···O1 2.12 Å | 12.8

### OCNC(=S)NCc1ccccc1

- 1: H14-O1-C2-N3 -69°; O1-C2-N3-C4 72°; C2-N3-C4-S5 -1°; N3-C4-N6-C7 11°; C4-N6-C7-C8 -71° | 0.0
- 2: H14-O1-C2-N3 70°; O1-C2-N3-C4 -68°; C2-N3-C4-S5 -6°; N3-C4-N6-C7 177°; C4-N6-C7-C8 172° | 1.8
- 3: H14-O1-C2-N3 69°; O1-C2-N3-C4 -68°; C2-N3-C4-S5 -6°; N3-C4-N6-C7 4°; C4-N6-C7-C8 174° | 3.2
- 4: H14-O1-C2-N3 -56°; O1-C2-N3-C4 -74°; C2-N3-C4-S5 -158°; N3-C4-N6-C7 176°; C4-N6-C7-C8 -101°; hydrogen bond N6-H···O1 2.10 Å | 5.3
- 5: H14-O1-C2-N3 -55°; O1-C2-N3-C4 -75°; C2-N3-C4-S5 -156°; N3-C4-N6-C7 -176°; C4-N6-C7-C8 105°; hydrogen bond N6-H···O1 2.11 Å | 6.8

### OCNC(=S)NCl

- 1: H8-O1-C2-N3 -70°; O1-C2-N3-C4 71°; C2-N3-C4-S5 4°; N3-C4-N6-Cl7 -26° | 0.0
- 2: H8-O1-C2-N3 -70°; O1-C2-N3-C4 71°; C2-N3-C4-S5 2°; N3-C4-N6-Cl7 23° | 0.8
- 3: H8-O1-C2-N3 178°; O1-C2-N3-C4 177°; C2-N3-C4-S5 0°; N3-C4-N6-Cl7 27° | 21.7
- 4: H8-O1-C2-N3 70°; O1-C2-N3-C4 -69°; C2-N3-C4-S5 -4°; N3-C4-N6-Cl7 171° | 22.7
- 5: H8-O1-C2-N3 69°; O1-C2-N3-C4 -114°; C2-N3-C4-S5 -162°; N3-C4-N6-Cl7 54° | 24.9

### OCNC(=S)Nc1cccs1

- 1: H12-O1-C2-N3 70°; O1-C2-N3-C4 -70°; C2-N3-C4-S5 -4°; N3-C4-N6-C7 4°; C4-N6-C7-C8 -83° | 0.0
- 2: H12-O1-C2-N3 58°; O1-C2-N3-C4 75°; C2-N3-C4-S5 154°; N3-C4-N6-C7 178°; C4-N6-C7-C8 -179°; hydrogen bond N6-H···O1 2.04 Å | 15.8
- 3: H12-O1-C2-N3 70°; O1-C2-N3-C4 -69°; C2-N3-C4-S5 -4°; N3-C4-N6-C7 -179°; C4-N6-C7-C8 -92° | 17.0
- 4: H12-O1-C2-N3 -58°; O1-C2-N3-C4 -75°; C2-N3-C4-S5 -154°; N3-C4-N6-C7 -178°; C4-N6-C7-C8 3°; hydrogen bond N6-H···O1 2.02 Å | 22.5

### ONC(=S)NB(O)O

- 1: H9-O1-N2-C3 0°; O1-N2-C3-S4 0°; N2-C3-N5-B6 0°; C3-N5-B6-O7 0°; N5-B6-O7-H12 -180°; hydrogen bond N2-H···O7 1.96 Å | 0.0
- 2: H9-O1-N2-C3 -1°; O1-N2-C3-S4 1°; N2-C3-N5-B6 1°; C3-N5-B6-O7 0°; N5-B6-O7-H12 -180°; hydrogen bond N2-H···O7 1.98 Å | 7.3
- 3: H9-O1-N2-C3 93°; O1-N2-C3-S4 149°; N2-C3-N5-B6 -30°; C3-N5-B6-O7 3°; N5-B6-O7-H12 -178°; hydrogen bond O1-H···O7 1.90 Å | 19.5